# Calculated bonds broken and formed (gas phase, 298.15 K, bond dissociation enthalpies in kJ/mol, machine-learned potential, ±2 kJ/mol)

CC(=O)CCCC1CC1 + hydrogen sulfide (S) -> CC(=O)CS + ethylcyclopropane (CCC1CC1); broken C-C in CC(=O)CCCC1CC1 352.2, S-H in hydrogen sulfide (S) 380.5; formed C-S in CC(=O)CS 285.9, C-H in ethylcyclopropane (CCC1CC1) 424.2; ΔH 732.7 - 710.1 = 22.6 kJ/mol

CC(=O)CCCCCl + hydrogen fluoride (F) -> FCCCl + 2-butanone (CCC(C)=O); broken C-C in CC(=O)CCCCCl 372.7, F-H in hydrogen fluoride (F) 570.3; formed C-F in FCCCl 465.4, C-H in 2-butanone (CCC(C)=O) 425.4; ΔH 943.0 - 890.8 = 52.2 kJ/mol

CC(=O)CCCCl + hydrogen sulfide (S) -> CC(=O)CCC(S)Cl + hydrogen ([H][H]); broken C-H in CC(=O)CCCCl 410.0, S-H in hydrogen sulfide (S) 380.5; formed C-S in CC(=O)CCC(S)Cl 298.2, H-H in hydrogen ([H][H]) 435.4; ΔH 790.5 - 733.6 = 56.9 kJ/mol